Conformers (computed, isolated molecules, atoms numbered as in the SMILES, hydrogens last, machine-learned potential, ±0.1 kcal/mol):

**CC(=O)NCCCCON=O**

conformer: shape | relative energy (kcal/mol)
1: C1-C2-N4-C5 -177°; C2-N4-C5-C6 -98°; N4-C5-C6-C7 63°; C5-C6-C7-C8 66°; C6-C7-C8-O9 64° | 0.00
2: C1-C2-N4-C5 178°; C2-N4-C5-C6 -80°; N4-C5-C6-C7 177°; C5-C6-C7-C8 178°; C6-C7-C8-O9 -62° | 1.47
3: C1-C2-N4-C5 -180°; C2-N4-C5-C6 -108°; N4-C5-C6-C7 58°; C5-C6-C7-C8 62°; C6-C7-C8-O9 168° | 1.55
4: C1-C2-N4-C5 -179°; C2-N4-C5-C6 -79°; N4-C5-C6-C7 -62°; C5-C6-C7-C8 -178°; C6-C7-C8-O9 62° | 1.77
5: C1-C2-N4-C5 178°; C2-N4-C5-C6 -82°; N4-C5-C6-C7 -65°; C5-C6-C7-C8 177°; C6-C7-C8-O9 -62° | 2.25

**CN(c1ccccn1)c1noc(CCC[C@]2(S)CCCN2)n1**

1: C1-N2-C3-C4 160°; C1-N2-C9-N10 -7°; O11-C12-C13-C14 160°; C12-C13-C14-C15 -85°; C13-C14-C15-C16 74°; hydrogen bond N21-H···N22 2.11 Å | 0.00
2: C1-N2-C3-C4 -179°; C1-N2-C9-N10 178°; O11-C12-C13-C14 -68°; C12-C13-C14-C15 -62°; C13-C14-C15-C16 -175° | 1.57
3: C1-N2-C3-C4 175°; C1-N2-C9-N10 176°; O11-C12-C13-C14 48°; C12-C13-C14-C15 178°; C13-C14-C15-C16 177° | 1.96
4: C1-N2-C3-C4 -161°; C1-N2-C9-N10 8°; O11-C12-C13-C14 -84°; C12-C13-C14-C15 -62°; C13-C14-C15-C16 -85° | 2.15
5: C1-N2-C3-C4 -178°; C1-N2-C9-N10 178°; O11-C12-C13-C14 49°; C12-C13-C14-C15 59°; C13-C14-C15-C16 -174° | 2.21

**N#C[C@]12NCSC[C@H]1O[C@@H]1CCN(C(F)(F)F)[C@H]12**

1: C12-N13-C14-F15 -63° | 0.00
2: C12-N13-C14-F15 -60° | 2.56
3: C12-N13-C14-F15 -176° | 5.68

**N#C[C@]12NCSC[C@@H]1O[C@H]1CCN(C(F)(F)F)[C@@H]12**

1: C12-N13-C14-F15 -57°; C2 on C3 axial; C18 on C3 equatorial; O9 on C8 equatorial | 0.00
2: C12-N13-C14-F15 -56°; C2 on C3 axial; C18 on C3 equatorial; O9 on C8 equatorial | 1.44
3: C12-N13-C14-F15 60°; C2 on C3 axial; C18 on C3 equatorial; O9 on C8 equatorial | 6.28